Geometry and vibrations of CC/C=C\C(=O)CN, C6H11NO (calculated, gas phase, Å, at the energy minimum)

19
CC/C=C\C(=O)CN C6H11NO
H 1.870 0.662 0.347
H -1.155 0.115 -1.877
C 2.066 0.022 -0.510
C -0.408 0.135 -1.092
O -0.244 0.178 1.283
H 3.281 -1.382 0.606
N -2.906 0.892 1.718
H 1.558 -1.767 0.583
C -0.920 0.326 0.282
H 1.102 -0.125 -2.484
H 2.554 -2.072 -0.846
C -2.388 0.718 0.380
H -2.970 -0.045 -0.145
H -2.528 1.639 -0.193
H -2.372 1.610 2.190
C 2.385 -1.390 -0.013
C 0.885 0.015 -1.430
H -2.736 0.049 2.251
H 2.925 0.421 -1.050

Harmonic vibrations (cm^-1): 38, 61, 75, 161, 176, 218, 241, 305, 356, 398, 497, 585, 719, 754, 806, 855, 910, 921, 956, 1010, 1029, 1084, 1097, 1141, 1170, 1175, 1262, 1307, 1349, 1374, 1394, 1406, 1453, 1464, 1492, 1506, 1514, 1672, 1679, 1749, 3031, 3042, 3055, 3071, 3111, 3125, 3135, 3143, 3167, 3506, 3580
Zero-point energy: 432.6 kJ/mol
Entropy at 298.15 K (vibrations below 60 cm^-1 counted as 60): 405.5 J/(mol K)
Rotational constants (GHz): 4.762, 1.035, 0.906